Conformers (calculated, gas phase, atoms numbered as in the SMILES, hydrogens last, ±0.4 kJ/mol)

O=C[C@@H]1CS[C@H](O)C[C@@H]1OC(F)(F)F

| conformer | shape | ΔE (kJ/mol) |
| --- | --- | --- |
| 1 | O1-C2-C3-C4 -9°; S5-C6-O7-H20 -80°; C8-C9-O10-C11 103°; C9-O10-C11-F12 64°; C2 on C3 equatorial; O7 on C6 axial; O10 on C9 axial; hydrogen bond O7-H···O10 2.11 Å | 0.0 |
| 2 | O1-C2-C3-C4 -15°; S5-C6-O7-H20 49°; C8-C9-O10-C11 95°; C9-O10-C11-F12 62°; C2 on C3 equatorial; O7 on C6 axial; O10 on C9 axial | 0.1 |
| 3 | O1-C2-C3-C4 156°; S5-C6-O7-H20 -81°; C8-C9-O10-C11 96°; C9-O10-C11-F12 -57°; C2 on C3 equatorial; O7 on C6 axial; O10 on C9 axial; hydrogen bond O7-H···O10 2.09 Å | 3.3 |
| 4 | O1-C2-C3-C4 -161°; S5-C6-O7-H20 51°; C8-C9-O10-C11 96°; C9-O10-C11-F12 -176°; C2 on C3 equatorial; O7 on C6 axial; O10 on C9 axial | 5.7 |
| 5 | O1-C2-C3-C4 -15°; S5-C6-O7-H20 -157°; C8-C9-O10-C11 72°; C9-O10-C11-F12 44°; C2 on C3 equatorial; O7 on C6 axial; O10 on C9 axial | 11.8 |

O=C[C@@H]1CS[C@H](O)C[C@H]1OC(F)(F)F

| conformer | shape | ΔE (kJ/mol) |
| --- | --- | --- |
| 1 | O1-C2-C3-C4 -3°; S5-C6-O7-H20 50°; C8-C9-O10-C11 -106°; C9-O10-C11-F12 -62°; C2 on C3 equatorial; O7 on C6 axial; O10 on C9 equatorial | 0.0 |
| 2 | O1-C2-C3-C4 70°; S5-C6-O7-H20 52°; C8-C9-O10-C11 -97°; C9-O10-C11-F12 179°; C2 on C3 equatorial; O7 on C6 axial; O10 on C9 equatorial | 4.2 |
| 3 | O1-C2-C3-C4 145°; S5-C6-O7-H20 66°; C8-C9-O10-C11 -132°; C9-O10-C11-F12 -58°; C2 on C3 axial; O7 on C6 equatorial; O10 on C9 axial | 6.7 |
| 4 | O1-C2-C3-C4 2°; S5-C6-O7-H20 49°; C8-C9-O10-C11 46°; C9-O10-C11-F12 46°; C2 on C3 equatorial; O7 on C6 axial; O10 on C9 equatorial | 11.8 |
| 5 | O1-C2-C3-C4 -90°; S5-C6-O7-H20 173°; C8-C9-O10-C11 -100°; C9-O10-C11-F12 -63°; C2 on C3 equatorial; O7 on C6 axial; O10 on C9 equatorial | 15.6 |

O=C[C@@H]1CS[C@@H]2CN(C(=O)c3c[nH]c(S)n3)CN[C@@H]12

| conformer | shape | ΔE (kJ/mol) |
| --- | --- | --- |
| 1 | O1-C2-C3-C4 2°; C7-N8-C9-O10 -23°; N8-C9-C11-C12 153°; N13-C14-S15-H29 -168° | 0.0 |
| 2 | O1-C2-C3-C4 4°; C7-N8-C9-O10 179°; N8-C9-C11-C12 -162°; N13-C14-S15-H29 106° | 2.7 |
| 3 | O1-C2-C3-C4 121°; C7-N8-C9-O10 -6°; N8-C9-C11-C12 -171°; N13-C14-S15-H29 99° | 2.8 |
| 4 | O1-C2-C3-C4 122°; C7-N8-C9-O10 -5°; N8-C9-C11-C12 -173°; N13-C14-S15-H29 96° | 2.8 |